## Proton affinities of CP(C)CC(=O)CC(O)Cc1ccccc1 (computed, gas phase, 298.15 K, machine-learned potential, ±3 kJ/mol)

ion formed: atom; proton affinity (kJ/mol)
- C[PH+](C)CC(=O)CC(O)Cc1ccccc1: P; 976.5
- CP(C)CC(=[OH+])CC(O)Cc1ccccc1: O; 906.8